Computed bonds broken and formed (gas phase, 298.15 K, bond dissociation enthalpies in kJ/mol, ±2 kJ/mol)

CC(=O)OC=CCCC#N + hydrogen bromide, Br → CC(=O)OC=CCC(Br)C#N + hydrogen, [H][H]
Broken: C-H in CC(=O)OC=CCCC#N 390.5, Br-H in hydrogen bromide, Br 364.7
Formed: C-Br in CC(=O)OC=CCC(Br)C#N 247.3, H-H in hydrogen, [H][H] 435.4
ΔH = 755.2 - 682.7 = 72.5 kJ/mol